## Calculated bond lengths and angles of Cc1ccc(N[C@@H](C(=O)O)c2cccs2)cc1 (gas phase, atoms numbered as in the SMILES, hydrogens last)

| bond | length (Å) |
| --- | --- |
| C1-C2 | 1.503 |
| C2:C3 | 1.390 |
| C3:C4 | 1.393 |
| C4:C5 | 1.395 |
| C5-N6 | 1.396 |
| N6-C7 | 1.438 |
| C7-C8 | 1.522 |
| C8=O9 | 1.202 |
| C8-O10 | 1.339 |
| C7-C11 | 1.507 |
| C11:C12 | 1.367 |
| C12:C13 | 1.421 |
| C13:C14 | 1.366 |
| C14:S15 | 1.711 |
| C5:C16 | 1.399 |
| C16:C17 | 1.385 |
| C17:C2 | 1.397 |
| S15:C11 | 1.717 |
| C1-H18 | 1.089 |
| C1-H19 | 1.089 |
| C1-H20 | 1.091 |
| C3-H21 | 1.083 |
| C4-H22 | 1.081 |
| N6-H23 | 1.009 |
| C7-H24 | 1.099 |
| O10-H25 | 0.966 |
| C12-H26 | 1.080 |
| C13-H27 | 1.079 |
| C14-H28 | 1.077 |
| C16-H29 | 1.083 |
| C17-H30 | 1.083 |

| angle | value (degrees) |
| --- | --- |
| C1-C2-C3 | 121.5 |
| C1-C2-C17 | 121.0 |
| C3-C2-C17 | 117.5 |
| C2-C3-C4 | 121.9 |
| C3-C4-C5 | 120.1 |
| C4-C5-N6 | 122.3 |
| C4-C5-C16 | 118.6 |
| N6-C5-C16 | 119.1 |
| C5-N6-C7 | 119.8 |
| N6-C7-C8 | 107.7 |
| N6-C7-C11 | 112.1 |
| C8-C7-C11 | 111.1 |
| C7-C8-O9 | 124.7 |
| C7-C8-O10 | 111.7 |